# Conformers, computed (isolated molecules, atoms numbered as in the SMILES, hydrogens last, from a machine-learned potential, ±0.4 kJ/mol)

## C=C(C)CC(=O)/C=C(/C)O

conformer,shape,energy above the lowest (kJ/mol)
1,C1-C2-C4-C5 117°; C2-C4-C5-O6 111°; C4-C5-C7-C8 178°; C7-C8-O10-H22 0°; hydrogen bond O10-H···O6 1.65 Å,0.00
2,C1-C2-C4-C5 112°; C2-C4-C5-O6 -1°; C4-C5-C7-C8 179°; C7-C8-O10-H22 0°; hydrogen bond O10-H···O6 1.66 Å,3.20

## C=C(C)CC(=O)/C=C(\C)O

conformer,shape,energy above the lowest (kJ/mol)
1,C1-C2-C4-C5 120°; C2-C4-C5-O6 118°; C4-C5-C7-C8 -180°; C7-C8-O10-H22 1°,0.00
2,C1-C2-C4-C5 117°; C2-C4-C5-O6 110°; C4-C5-C7-C8 -178°; C7-C8-O10-H22 -179°,4.25

## FC(F)NN[C@@H]1CCCN1

conformer,shape,energy above the lowest (kJ/mol)
1,F1-C2-N4-N5 -159°; C2-N4-N5-C6 -102°; N4-N5-C6-C7 88°; hydrogen bond N4-H···N10 2.19 Å,0.00
2,F1-C2-N4-N5 -68°; C2-N4-N5-C6 99°; N4-N5-C6-C7 176°,2.92
3,F1-C2-N4-N5 60°; C2-N4-N5-C6 90°; N4-N5-C6-C7 -178°,3.04
4,F1-C2-N4-N5 -67°; C2-N4-N5-C6 -148°; N4-N5-C6-C7 70°,6.57
5,F1-C2-N4-N5 -75°; C2-N4-N5-C6 -155°; N4-N5-C6-C7 179°; hydrogen bond N4-H···N10 2.23 Å,10.00

## CCC(=O)/C=C(\O)C(N)=O

conformer,shape,energy above the lowest (kJ/mol)
1,C1-C2-C3-O4 0°; C2-C3-C5-C6 -180°; C5-C6-O7-H17 0°; C5-C6-C8-N9 180°; C6-C8-N9-H18 179°; hydrogen bond O7-H···O4 1.66 Å,0.00
2,C1-C2-C3-O4 103°; C2-C3-C5-C6 178°; C5-C6-O7-H17 0°; C5-C6-C8-N9 -179°; C6-C8-N9-H18 -180°; hydrogen bond O7-H···O4 1.65 Å,3.09
3,C1-C2-C3-O4 71°; C2-C3-C5-C6 178°; C5-C6-O7-H17 0°; C5-C6-C8-N9 -180°; C6-C8-N9-H18 0°; hydrogen bond O7-H···O4 1.63 Å,4.10
4,C1-C2-C3-O4 -179°; C2-C3-C5-C6 -180°; C5-C6-O7-H17 0°; C5-C6-C8-N9 180°; C6-C8-N9-H18 180°; hydrogen bond O7-H···O4 1.62 Å,6.46

## C#C[C@@H]1C=C1N(C)C

conformer,shape,energy above the lowest (kJ/mol)
1,C4-C5-N6-C7 -16°,0.00
2,C4-C5-N6-C7 162°,1.31

## CS(=O)(=O)CC(=C=O)C(F)F

conformer,shape,energy above the lowest (kJ/mol)
1,C1-S2-C5-C6 66°; S2-C5-C6-C7 58°; C5-C6-C9-F10 59°,0.00
2,C1-S2-C5-C6 -67°; S2-C5-C6-C7 105°; C5-C6-C9-F10 -63°,3.10
3,C1-S2-C5-C6 174°; S2-C5-C6-C7 93°; C5-C6-C9-F10 -59°,4.97